# Isomers, calculated (isolated molecules, 298.15 K)

## C5H9NO2 (±0.4 kcal/mol)

isomer	relative enthalpy (kcal/mol)
CC(=O)CCC(N)=O	0.0
CCNC(=O)CC=O	12.8
CC(=O)/C=C(\O)CN	18.6
CN(C)C(=O)CC=O	22.7
C[C@@](O)(C#N)CCO	24.5
N#C[C@@H](O)CCCO	29.3
COC[C@@H]1CNC1=O	38.2
O=C1CCCCN1O	38.5
C=C[C@@H](O)O/C=C\N	51.5
CN[C@@H]1[C@@H](O)[C@H]1C=O	52.4
CO/C=C/C=N/CO	53.4
CC(=O)C[C@@H](C)N=O	66.4

## C7H5F3O2 (±0.2 kcal/mol)

isomer	relative enthalpy (kcal/mol)
C#C[C@@H](C=O)/C=C/OC(F)(F)F	0.0
C#C[C@@H](C=O)/C=C\OC(F)(F)F	0.4

## C8H13NO4 (±0.2 kcal/mol)

isomer	relative enthalpy (kcal/mol)
CC(C)(C)[C@@H]1C[C@@H]([N+](=O)[O-])OC1=O	0.0
CC(C)(C)[C@@H]1C[C@H]([N+](=O)[O-])OC1=O	2.6

## C7H13NO (±0.19 kcal/mol)

isomer	relative enthalpy (kcal/mol)
CCCC(=O)/C=C/CN	0.0
CCCC(=O)/C=C\CN	1.9

## C5H5ClN4O (±0.2 kcal/mol)

isomer	relative enthalpy (kcal/mol)
Nc1cc(/C(Cl)=N/O)cnn1	0.0
Nc1cc(/C(Cl)=N\O)cnn1	5.0

## C16H18N4O2S (±0.3 kcal/mol)

isomer	relative enthalpy (kcal/mol)
COc1cc(/N=C/[C@@]2(S)CCNC2)c2cc(C(C)=O)nnc2c1	0.0
COc1cc(/N=C\[C@@]2(S)CCNC2)c2cc(C(C)=O)nnc2c1	4.5

## C14H19N (±0.7 kcal/mol)

isomer	relative enthalpy (kcal/mol)
Cc1ccc(C2=CCC[C@@H]2N(C)C)cc1	0.0
CN(C)/C(=C/Cc1ccccc1)C1CC1	26.1
CN(C)/C=C(/Cc1ccccc1)C1CC1	26.6

## C7H13OP (±0.19 kcal/mol)

isomer	relative enthalpy (kcal/mol)
C=CCO/C=C/P(C)C	0.0
C=CCO/C=C\P(C)C	2.4